**Electron affinities of radicals, calculated (gas phase, 298.15 K, machine-learned potential, ±0.5 kcal/mol)**

radical,anion,electron affinity (kcal/mol)
CC(=O)[CH]c1ccco1,CC(=O)[CH-]c1ccco1,38.8
[CH2]C(=O)Cc1ccco1,[CH2-]C(=O)Cc1ccco1,47.2
O=C[CH]NC(=O)NCO,O=C[CH-]NC(=O)NCO,51.0
[CH2]C(=O)Oc1ccc2ccoc2c1,[CH2-]C(=O)Oc1ccc2ccoc2c1,51.1
C#Cc1ccc2c(c1)[N]C=C2CC,C#Cc1ccc2c(CC)c[n-]c2c1,59.2
[CH2]C(=O)Oc1ccc2ccc(C(F)(F)F)cc2n1,[CH2-]C(=O)Oc1ccc2ccc(C(F)(F)F)cc2n1,60.7
O=Cc1ccc([S])o1,O=Cc1ccc([S-])o1,65.7
[O]CNC(=O)NCC=O,O=CCNC(=O)NC[O-],66.5
[C]#Cc1ccc2c(CC)c[nH]c2c1,[C-]#Cc1ccc2c(CC)c[nH]c2c1,67.8
O=CCNC(=O)[N]CO,O=CCNC(=O)[N-]CO,70.0
O=CC[N]C(=O)NCO,O=CC[N-]C(=O)NCO,72.6
COc1ccc2ccc(C([O])=O)nc2c1,COc1ccc2ccc(C(=O)[O-])nc2c1,82.8